Distorted molecules: calculated positions (Å) and forces (eV/Å, ±0.009); atoms in the order of the SMILES, hydrogens last

**N#CC/C=C/OCc1ccc(N)cc1**

Energy above the relaxed shape: 0.435 eV

{"atoms": ["N", "C", "C", "C", "C", "O", "C", "C", "C", "C", "C", "N", "C", "C", "H", "H", "H", "H", "H", "H", "H", "H", "H", "H", "H", "H"],
 "positions": [[-4.186, 0.791, 3.272], [-3.233, 1.253, 2.808], [-2.041, 1.794, 2.169], [-1.698, 1.189, 0.8], [-2.454, 0.242, 0.216], [-2.258, -0.387, -0.97], [-1.2, 0.117, -1.8], [0.149, -0.266, -1.21], [1.264, 0.527, -1.398], [2.565, 0.155, -0.985], [2.695, -1.096, -0.369], [3.977, -1.473, 0.149], [1.59, -1.956, -0.157], [0.353, -1.511, -0.61], [-2.202, 2.868, 2.077], [-1.209, 1.62, 2.787], [-0.818, 1.564, 0.34], [-3.338, -0.169, 0.716], [-1.271, 1.205, -1.846], [-1.361, -0.304, -2.725], [1.137, 1.502, -1.883], [3.37, 0.774, -1.089], [4.091, -2.458, 0.237], [4.724, -1.009, -0.329], [1.726, -2.842, 0.356], [-0.466, -2.2, -0.499]],
 "forces": [[0.079, 0.095, 0.016], [-0.169, -0.387, -0.129], [-0.671, 0.023, -1.574], [-1.36, -0.369, 0.382], [-0.072, -0.113, 0.467], [-0.046, 0.406, -0.217], [0.597, 0.708, 3.237], [0.295, -0.586, -0.582], [0.926, 0.965, -0.116], [-3.488, -2.187, 0.35], [1.249, -0.446, 0.749], [-1.495, 0.822, -0.278], [0.177, 3.23, -1.477], [-0.081, -0.743, 0.248], [0.181, 0.054, 0.007], [1.036, -0.033, 1.068], [0.582, 0.265, -0.213], [0.365, 0.221, -0.206], [-0.055, 0.039, -0.183], [-0.32, -0.936, -2.06], [0.065, -0.285, 0.15], [1.912, 1.521, -0.351], [0.27, -0.434, -0.069], [0.336, -0.159, -0.07], [0.096, -1.733, 0.797], [-0.408, 0.062, 0.057]]}

**CC(=S)C1CCC1**

Energy above the relaxed shape: 0.610 eV

{"atoms": ["C", "C", "S", "C", "C", "C", "C", "H", "H", "H", "H", "H", "H", "H", "H", "H", "H"],
 "positions": [[-2.033, 0.061, 0.718], [-0.801, 0.832, 1.086], [-0.775, 1.851, 2.353], [0.418, 0.605, 0.25], [0.316, 0.309, -1.268], [1.488, -0.682, -1.105], [1.245, -0.767, 0.485], [-2.786, 0.14, 1.495], [-2.441, 0.459, -0.213], [-1.798, -0.99, 0.536], [1.13, 1.408, 0.433], [-0.605, -0.219, -1.509], [0.437, 1.152, -1.946], [2.446, -0.191, -1.265], [1.458, -1.602, -1.681], [0.439, -1.565, 0.599], [1.958, -0.807, 1.12]],
 "forces": [[-0.011, -0.004, -0.009], [0.047, -0.077, 0.031], [0.001, 0.007, 0.019], [0.848, -0.254, 0.453], [0.193, -0.509, 0.68], [0.578, 0.119, 0.988], [-7.679, 0.085, -6.581], [0.01, 0.002, -0.006], [-0.004, 0.0, -0.002], [0.013, 0.007, 0.006], [-0.096, 0.151, -0.062], [-0.001, 0.005, -0.013], [0.045, -0.053, 0.076], [0.01, 0.034, -0.207], [0.003, -0.063, 0.095], [1.292, 0.741, 0.345], [4.752, -0.191, 4.187]]}

**COC/C=C(\OC(C)=O)C1CC1**

Energy above the relaxed shape: 10.388 eV

{"atoms": ["C", "O", "C", "C", "C", "O", "C", "C", "O", "C", "C", "C", "H", "H", "H", "H", "H", "H", "H", "H", "H", "H", "H", "H", "H", "H"],
 "positions": [[1.621, 2.021, -2.372], [0.915, 0.985, -2.997], [0.475, -0.037, -2.222], [-0.598, 0.262, -1.164], [-0.572, 0.215, 0.226], [0.81, 0.075, 0.824], [1.18, -1.221, 0.9], [2.433, -1.337, 1.605], [0.464, -2.252, 0.726], [-1.57, 0.537, 1.197], [-2.99, 0.3, 0.824], [-2.244, -0.871, 1.521], [1.885, 2.745, -2.758], [0.84, 2.527, -1.376], [2.423, 1.599, -1.575], [1.505, -0.375, -1.486], [0.062, -0.593, -2.789], [-1.452, 0.426, -1.568], [2.202, -1.112, 2.794], [3.192, -0.637, 1.022], [2.681, -2.529, 1.793], [-1.446, 1.133, 1.743], [-3.44, -0.104, -0.231], [-3.732, 1.08, 0.98], [-2.639, -0.73, 2.652], [-2.112, -1.695, 1.033]],
 "forces": [[-6.054, -12.704, 13.968], [0.846, 2.807, -1.696], [7.209, 6.024, 11.576], [5.075, -0.724, 4.528], [3.764, 1.541, -3.889], [-2.365, -0.847, -1.417], [-3.315, -3.281, 1.29], [2.538, -1.622, 2.69], [1.526, 3.6, -0.482], [-3.978, -17.532, -15.336], [-1.452, -1.782, -4.485], [-3.961, 9.247, 7.965], [4.491, 11.896, -8.244], [1.819, -1.223, -2.802], [-1.252, 0.595, -2.215], [-2.735, 0.0, -2.454], [-4.29, -8.128, -7.188], [-5.748, 1.239, -2.317], [0.807, 0.403, -3.119], [-0.944, -1.672, 1.996], [-0.101, 3.174, -1.348], [3.443, 14.551, 14.449], [2.162, 1.188, 1.824], [0.041, -0.554, 1.757], [1.335, -1.728, -2.442], [1.138, -4.468, -2.61]]}